Conformers of c1cc([C@H]2CCCO2)ccn1, calculated (gas phase, atoms numbered as in the SMILES, hydrogens last, ±0.1 kcal/mol)

{"conformer": "1", "shape": "C2-C3-C4-C5 -110°", "delta_e_kcal_per_mol": 0.00}
{"conformer": "2", "shape": "C2-C3-C4-C5 -100°", "delta_e_kcal_per_mol": 0.11}